Conformers (calculated, gas phase, atoms numbered as in the SMILES, hydrogens last, ±0.004 eV)

C#CC[C@@H]1CC[C@H]1OC(C)=O:

conformer  shape                                                    energy above the lowest (eV)
1          C2-C3-C4-C5 52°; C6-C7-O8-C9 -179°; C7-O8-C9-C10 178°    0.000
2          C2-C3-C4-C5 -65°; C6-C7-O8-C9 -177°; C7-O8-C9-C10 -180°  0.004
3          C2-C3-C4-C5 52°; C6-C7-O8-C9 -76°; C7-O8-C9-C10 -179°    0.014
4          C2-C3-C4-C5 -68°; C6-C7-O8-C9 -76°; C7-O8-C9-C10 180°    0.032
5          C2-C3-C4-C5 172°; C6-C7-O8-C9 -80°; C7-O8-C9-C10 -179°   0.048

C=C[C@@H](OC/C=C\CCl)c1ccc([N+](=O)[O-])cc1:

conformer  shape                                                                                          energy above the lowest (eV)
1          C1-C2-C3-O4 126°; C2-C3-O4-C5 -74°; C3-O4-C5-C6 -77°; O4-C5-C6-C7 115°; C6-C7-C8-Cl9 -120°     0.000
2          C1-C2-C3-O4 122°; C2-C3-O4-C5 -68°; C3-O4-C5-C6 -68°; O4-C5-C6-C7 -30°; C6-C7-C8-Cl9 115°      0.041
3          C1-C2-C3-O4 -128°; C2-C3-O4-C5 -165°; C3-O4-C5-C6 -165°; O4-C5-C6-C7 111°; C6-C7-C8-Cl9 -117°  0.065
4          C1-C2-C3-O4 124°; C2-C3-O4-C5 -168°; C3-O4-C5-C6 -168°; O4-C5-C6-C7 5°; C6-C7-C8-Cl9 100°      0.087
5          C1-C2-C3-O4 126°; C2-C3-O4-C5 -168°; C3-O4-C5-C6 -170°; O4-C5-C6-C7 123°; C6-C7-C8-Cl9 106°    0.103

CO[C@@H](c1ccccc1)[S@@](C)=O:

conformer  shape                                                    energy above the lowest (eV)
1          C1-O2-C3-C4 151°; O2-C3-C4-C5 10°; O2-C3-S10-C11 -56°    0.000
2          C1-O2-C3-C4 74°; O2-C3-C4-C5 27°; O2-C3-S10-C11 63°      0.060
3          C1-O2-C3-C4 67°; O2-C3-C4-C5 -136°; O2-C3-S10-C11 175°   0.088
4          C1-O2-C3-C4 165°; O2-C3-C4-C5 -136°; O2-C3-S10-C11 180°  0.098
5          C1-O2-C3-C4 -49°; O2-C3-C4-C5 81°; O2-C3-S10-C11 174°    0.172

CO[C@@H](c1ccccc1)[S@](C)=O:

conformer  shape                                                   energy above the lowest (eV)
1          C1-O2-C3-C4 82°; O2-C3-C4-C5 -167°; O2-C3-S10-C11 -67°  0.000
2          C1-O2-C3-C4 154°; O2-C3-C4-C5 49°; O2-C3-S10-C11 178°   0.028
3          C1-O2-C3-C4 66°; O2-C3-C4-C5 46°; O2-C3-S10-C11 52°     0.101
4          C1-O2-C3-C4 -58°; O2-C3-C4-C5 82°; O2-C3-S10-C11 166°   0.177
5          C1-O2-C3-C4 -80°; O2-C3-C4-C5 3°; O2-C3-S10-C11 -97°    0.268

C=C[C@@H](N/C=C/[S@@](C)=O)P(C)C:

conformer  shape                                                                                         energy above the lowest (eV)
1          C1-C2-C3-N4 -12°; C2-C3-N4-C5 -73°; C3-N4-C5-C6 -7°; C5-C6-S7-C8 -117°; C2-C3-P10-C11 54°     0.000
2          C1-C2-C3-N4 -8°; C2-C3-N4-C5 -75°; C3-N4-C5-C6 -4°; C5-C6-S7-C8 -116°; C2-C3-P10-C11 -79°     0.009
3          C1-C2-C3-N4 137°; C2-C3-N4-C5 -59°; C3-N4-C5-C6 -158°; C5-C6-S7-C8 -119°; C2-C3-P10-C11 -38°  0.052
4          C1-C2-C3-N4 -2°; C2-C3-N4-C5 -81°; C3-N4-C5-C6 158°; C5-C6-S7-C8 -115°; C2-C3-P10-C11 -80°    0.062

C=C[C@@H](N/C=C/[S@](C)=O)P(C)C:

conformer  shape                                                                                       energy above the lowest (eV)
1          C1-C2-C3-N4 128°; C2-C3-N4-C5 -70°; C3-N4-C5-C6 -9°; C5-C6-S7-C8 114°; C2-C3-P10-C11 162°   0.000
2          C1-C2-C3-N4 137°; C2-C3-N4-C5 -60°; C3-N4-C5-C6 -155°; C5-C6-S7-C8 114°; C2-C3-P10-C11 65°  0.051
3          C1-C2-C3-N4 -7°; C2-C3-N4-C5 -74°; C3-N4-C5-C6 160°; C5-C6-S7-C8 116°; C2-C3-P10-C11 58°    0.053
4          C1-C2-C3-N4 -6°; C2-C3-N4-C5 -73°; C3-N4-C5-C6 160°; C5-C6-S7-C8 -130°; C2-C3-P10-C11 159°  0.056
5          C1-C2-C3-N4 121°; C2-C3-N4-C5 -69°; C3-N4-C5-C6 157°; C5-C6-S7-C8 117°; C2-C3-P10-C11 164°  0.059